# Conformers (calculated, gas phase, atoms numbered as in the SMILES, hydrogens last, from a machine-learned potential, ±0.004 eV)

## CP(C)/C=C\C=C/C(N)=O

conformer: shape | ΔE (eV)
1: C1-P2-C4-C5 130°; C4-C5-C6-C7 -180°; C6-C7-C8-N9 -179°; C7-C8-N9-H21 -177° | 0.000
2: C1-P2-C4-C5 128°; C4-C5-C6-C7 -175°; C6-C7-C8-N9 41°; C7-C8-N9-H21 19° | 0.086
3: C1-P2-C4-C5 -173°; C4-C5-C6-C7 -169°; C6-C7-C8-N9 35°; C7-C8-N9-H21 170° | 0.097
4: C1-P2-C4-C5 -178°; C4-C5-C6-C7 -166°; C6-C7-C8-N9 33°; C7-C8-N9-H21 169° | 0.098
5: C1-P2-C4-C5 127°; C4-C5-C6-C7 -51°; C6-C7-C8-N9 155°; C7-C8-N9-H21 -170° | 0.203

## CP(C)/C=C\C=C\C(N)=O

1: C1-P2-C4-C5 -179°; C4-C5-C6-C7 175°; C6-C7-C8-N9 -178°; C7-C8-N9-H21 174° | 0.000
2: C1-P2-C4-C5 128°; C4-C5-C6-C7 180°; C6-C7-C8-N9 15°; C7-C8-N9-H21 173° | 0.003
3: C1-P2-C4-C5 164°; C4-C5-C6-C7 25°; C6-C7-C8-N9 -178°; C7-C8-N9-H21 174° | 0.110
4: C1-P2-C4-C5 53°; C4-C5-C6-C7 180°; C6-C7-C8-N9 180°; C7-C8-N9-H21 179° | 0.151